Calculated bonds broken and formed (gas phase, 298.15 K, bond dissociation enthalpies in kcal/mol, from a machine-learned potential, ±0.5 kcal/mol)

C#CC(N)C(=O)OCC(F)(F)F + [H][H] (hydrogen) -> OCC(F)(F)F + C#CC(N)C=O; broken O-C in C#CC(N)C(=O)OCC(F)(F)F 99.2, H-H in [H][H] (hydrogen) 104.1; formed O-H in OCC(F)(F)F 107.5, C-H in C#CC(N)C=O 90.4; ΔH 203.3 - 197.9 = 5.4 kcal/mol